Electron affinities of radicals (calculated, isolated molecules, 298.15 K, machine-learned potential, ±0.02 eV)

radical: anion; electron affinity (eV)
[O]c1cc2cccc(Cl)c2[nH]1: [O-]c1cc2cccc(Cl)c2[nH]1; 2.329
OC1=Cc2cccc(Cl)c2[N]1: Oc1cc2cccc(Cl)c2[n-]1; 2.660